## Conformers, computed (isolated molecules, atoms numbered as in the SMILES, hydrogens last, from a machine-learned potential, ±0.1 kcal/mol)

### C#C[C@@H]1[C@@H](NC(C)=O)C[C@H]1N(N)COC=C

conformer  shape                                                                                                 relative energy (kcal/mol)
1          C3-C4-N5-C6 -133°; C4-N5-C6-C7 179°; C9-C10-N11-N12 174°; C10-N11-N12-H27 -72°; C10-N11-C13-O14 -59°  0.00
2          C3-C4-N5-C6 -91°; C4-N5-C6-C7 -10°; C9-C10-N11-N12 57°; C10-N11-N12-H27 97°; C10-N11-C13-O14 -69°     0.67
3          C3-C4-N5-C6 -134°; C4-N5-C6-C7 -178°; C9-C10-N11-N12 172°; C10-N11-N12-H27 40°; C10-N11-C13-O14 -58°  0.76
4          C3-C4-N5-C6 -134°; C4-N5-C6-C7 180°; C9-C10-N11-N12 57°; C10-N11-N12-H27 98°; C10-N11-C13-O14 -70°    1.74
5          C3-C4-N5-C6 -138°; C4-N5-C6-C7 -179°; C9-C10-N11-N12 45°; C10-N11-N12-H27 147°; C10-N11-C13-O14 68°   1.86

### C#C[C@H]1[C@@H](NC(C)=O)C[C@@H]1N(N)COC=C

conformer  shape                                                                                                    relative energy (kcal/mol)
1          C3-C4-N5-C6 -158°; C4-N5-C6-C7 179°; C9-C10-N11-N12 -44°; C10-N11-N12-H27 93°; C10-N11-C13-O14 -68°      0.00
2          C3-C4-N5-C6 173°; C4-N5-C6-C7 175°; C9-C10-N11-N12 -174°; C10-N11-N12-H27 72°; C10-N11-C13-O14 61°       0.41
3          C3-C4-N5-C6 59°; C4-N5-C6-C7 -169°; C9-C10-N11-N12 -58°; C10-N11-N12-H27 -98°; C10-N11-C13-O14 69°       0.42
4          C3-C4-N5-C6 -150°; C4-N5-C6-C7 -179°; C9-C10-N11-N12 -178°; C10-N11-N12-H27 -146°; C10-N11-C13-O14 -73°  0.93
5          C3-C4-N5-C6 -153°; C4-N5-C6-C7 178°; C9-C10-N11-N12 -164°; C10-N11-N12-H27 165°; C10-N11-C13-O14 -175°   0.97

### C#C[C@@H]1[C@@H]2C[C@@H](C)[C@H]2CC[C@@H]1NC(C)=O

conformer  shape                                                                                                                        relative energy (kcal/mol)
1          C10-C11-N12-C13 82°; C11-N12-C13-C14 -174°; C2 on C3 axial; C5 on C4 equatorial; C6 on C8 equatorial; N12 on C11 equatorial  0.00
2          C10-C11-N12-C13 156°; C11-N12-C13-C14 171°; C2 on C3 axial; C5 on C4 equatorial; C6 on C8 equatorial; N12 on C11 equatorial  0.07
3          C10-C11-N12-C13 88°; C11-N12-C13-C14 11°; C2 on C3 axial; C5 on C4 equatorial; C6 on C8 equatorial; N12 on C11 equatorial    3.28
4          C10-C11-N12-C13 146°; C11-N12-C13-C14 -13°; C2 on C3 axial; C5 on C4 equatorial; C6 on C8 equatorial; N12 on C11 equatorial  3.55

### C#C[C@@H]1[C@@H]2C[C@H](C)[C@@H]2CC[C@H]1NC(C)=O

conformer  shape                                        relative energy (kcal/mol)
1          C10-C11-N12-C13 -78°; C11-N12-C13-C14 -173°  0.00
2          C10-C11-N12-C13 65°; C11-N12-C13-C14 172°    0.96
3          C10-C11-N12-C13 -133°; C11-N12-C13-C14 8°    2.55
4          C10-C11-N12-C13 62°; C11-N12-C13-C14 172°    3.45

### C#C[C@@H]1[C@@H]2C[C@H](C)[C@H]2CC[C@H]1NC(C)=O

conformer  shape                                                                                                                    relative energy (kcal/mol)
1          C10-C11-N12-C13 -159°; C11-N12-C13-C14 180°; C2 on C3 axial; C5 on C4 equatorial; C6 on C8 equatorial; N12 on C11 axial  0.00
2          C10-C11-N12-C13 -156°; C11-N12-C13-C14 176°; C2 on C3 axial; C5 on C4 equatorial; C6 on C8 equatorial; N12 on C11 axial  0.03
3          C10-C11-N12-C13 -150°; C11-N12-C13-C14 8°; C2 on C3 axial; C5 on C4 equatorial; C6 on C8 equatorial; N12 on C11 axial    2.46
4          C10-C11-N12-C13 -79°; C11-N12-C13-C14 -178°                                                                              4.00
5          C10-C11-N12-C13 66°; C11-N12-C13-C14 175°                                                                                4.07

### C#C[C@@H]1[C@H](NC(C)=O)[N@@]1P(C)C

conformer  shape                                                    relative energy (kcal/mol)
1          C3-C4-N5-C6 -160°; C4-N5-C6-C7 171°; C4-N9-P10-C11 167°  0.00
2          C3-C4-N5-C6 -164°; C4-N5-C6-C7 176°; C4-N9-P10-C11 168°  0.00
3          C3-C4-N5-C6 -161°; C4-N5-C6-C7 173°; C4-N9-P10-C11 166°  0.12